Calculated electron affinities of radicals (isolated molecules, 298.15 K, machine-learned potential, ±2 kJ/mol):

radical,anion,electron affinity (kJ/mol)
CC[CH]C(=O)OCC(F)(F)F,CC[CH-]C(=O)OCC(F)(F)F,194.4
CC[CH]C(=O)OCC(N)=O,CC[CH-]C(=O)OCC(N)=O,212.5
CCCC(=O)O[CH]C(N)=O,CCCC(=O)O[CH-]C(N)=O,154.9
CCCC(=O)OCC([NH])=O,CCCC(=O)OCC([NH-])=O,305.9
CC[CH]C(=O)OCCO,CC[CH-]C(=O)OCCO,200.4
CCCC(=O)OCC[O],CCCC(=O)OCC[O-],206.3